Computed positions (Å), relaxed positions (Å), forces (kJ/mol/Å, ±0.9) and work on the way back, half of force times distance (kJ/mol), a distorted molecule. Atoms in the order of the SMILES, hydrogens last

CC(=O)N[C@@H](c1ccccc1)C1CCC1:

{"atoms": ["C", "C", "O", "N", "C", "C", "C", "C", "C", "C", "C", "C", "C", "C", "C", "H", "H", "H", "H", "H", "H", "H", "H", "H", "H", "H", "H", "H", "H", "H", "H", "H"],
 "positions": [[-1.181, 3.858, -0.759], [-0.438, 2.759, 0.154], [-0.063, 2.992, 1.282], [-0.523, 1.505, -0.49], [0.0, 0.229, 0.263], [-0.923, -0.743, -0.037], [-1.676, -1.44, 1.004], [-2.524, -2.478, 0.926], [-2.604, -3.024, -0.351], [-1.825, -2.675, -1.462], [-1.089, -1.435, -1.248], [1.397, -0.044, -0.094], [2.308, -1.146, 0.648], [3.52, -0.236, 0.575], [2.634, 0.892, 0.425], [-2.128, 4.177, -0.168], [-1.463, 3.455, -1.567], [-0.59, 4.768, -0.776], [-0.899, 1.317, -1.317], [-0.134, 0.502, 1.262], [-1.565, -0.935, 2.092], [-3.287, -2.75, 1.643], [-3.253, -3.928, -0.633], [-1.934, -3.144, -2.35], [-0.461, -1.106, -2.074], [1.457, -0.346, -1.017], [2.136, -2.179, 0.239], [1.719, -1.191, 1.788], [4.143, -0.323, 1.552], [4.068, -0.586, -0.335], [2.945, 1.697, -0.433], [2.384, 1.544, 1.299]],
 "relaxed_positions": [[-1.116, 3.803, -0.688], [-0.485, 2.707, 0.135], [-0.005, 2.924, 1.236], [-0.496, 1.471, -0.431], [-0.008, 0.29, 0.27], [-0.936, -0.877, 0.034], [-1.716, -1.378, 1.074], [-2.568, -2.458, 0.869], [-2.654, -3.049, -0.386], [-1.884, -2.554, -1.434], [-1.029, -1.479, -1.223], [1.425, -0.031, -0.113], [2.144, -1.149, 0.674], [3.429, -0.291, 0.621], [2.542, 0.94, 0.334], [-1.999, 4.163, -0.165], [-1.4, 3.478, -1.687], [-0.412, 4.628, -0.763], [-0.973, 1.347, -1.306], [-0.024, 0.548, 1.331], [-1.651, -0.917, 2.051], [-3.163, -2.835, 1.69], [-3.315, -3.889, -0.547], [-1.942, -3.011, -2.411], [-0.423, -1.114, -2.042], [1.495, -0.219, -1.187], [2.165, -2.146, 0.24], [1.753, -1.212, 1.69], [4.057, -0.267, 1.508], [4.04, -0.553, -0.24], [2.898, 1.672, -0.389], [2.253, 1.457, 1.247]],
 "forces": [[118.6, 222.7, 850.7], [-236.3, 24.0, -226.1], [42.8, -63.8, -53.3], [363.3, 59.5, 644.3], [67.6, 489.5, -95.2], [-460.5, -749.4, -16.3], [201.6, 452.8, 370.9], [-110.3, -51.9, -194.6], [-98.1, -337.9, -239.3], [26.8, 444.2, 500.3], [106.6, -85.5, -144.3], [319.5, 84.5, 551.8], [-491.9, -126.1, 297.5], [198.0, -343.7, 180.9], [-206.9, 488.1, -363.8], [143.5, -69.4, -79.5], [-172.7, -244.3, -624.2], [17.1, -17.1, -52.7], [-184.2, -15.5, -393.9], [23.2, 44.3, 169.9], [-22.6, -104.6, -235.9], [59.5, -5.0, 39.3], [58.3, 131.0, 113.6], [-4.1, -117.1, -252.2], [-16.8, 10.0, -17.5], [52.0, -64.6, -533.0], [94.3, 84.8, 32.4], [210.6, 3.7, -261.3], [-58.5, 36.1, -193.7], [0.0, 87.3, 78.5], [-51.6, -164.8, 193.5], [10.8, -101.8, -46.5]],
 "work": [[27.9], [7.1], [4.6], [22.9], [14.3], [52.6], [23.0], [7.5], [10.9], [33.1], [3.3], [-0.2], [44.4], [4.6], [37.8], [9.6], [29.2], [2.4], [4.4], [8.2], [4.9], [4.8], [5.6], [-0.1], [-0.6], [42.2], [2.8], [16.3], [7.8], [5.2], [7.5], [4.9]]}

Sum of the work: 448.8 kJ/mol. Energy above the relaxed shape: 455.7 kJ/mol